Conformers, calculated (gas phase, atoms numbered as in the SMILES, hydrogens last, from a machine-learned potential, ±0.004 eV)

BrCCCc1ccccc1:

| conformer | shape | energy above the lowest (eV) |
| --- | --- | --- |
| 1 | Br1-C2-C3-C4 65°; C2-C3-C4-C5 59°; C3-C4-C5-C6 76° | 0.000 |
| 2 | Br1-C2-C3-C4 66°; C2-C3-C4-C5 179°; C3-C4-C5-C6 88° | 0.043 |
| 3 | Br1-C2-C3-C4 -178°; C2-C3-C4-C5 -62°; C3-C4-C5-C6 108° | 0.047 |
| 4 | Br1-C2-C3-C4 -180°; C2-C3-C4-C5 -180°; C3-C4-C5-C6 89° | 0.059 |
| 5 | Br1-C2-C3-C4 -180°; C2-C3-C4-C5 -180°; C3-C4-C5-C6 0° | 0.106 |

Oc1ccncc1F:

| conformer | shape | energy above the lowest (eV) |
| --- | --- | --- |
| 1 | H9-O1-C2-C3 180° | 0.000 |
| 2 | H9-O1-C2-C3 -1° | 0.113 |

N#CC(=O)CCCl:

| conformer | shape | energy above the lowest (eV) |
| --- | --- | --- |
| 1 | C2-C3-C5-C6 -180°; C3-C5-C6-Cl7 180° | 0.000 |
| 2 | C2-C3-C5-C6 167°; C3-C5-C6-Cl7 -73° | 0.011 |
| 3 | C2-C3-C5-C6 49°; C3-C5-C6-Cl7 60° | 0.017 |